Conformers, calculated (isolated molecules, atoms numbered as in the SMILES, hydrogens last, machine-learned potential, ±0.4 kJ/mol):

C=C(CO/C=C/S)NC(C)=O

| conformer | shape | ΔE (kJ/mol) |
| --- | --- | --- |
| 1 | C1-C2-C3-O4 143°; C2-C3-O4-C5 -74°; C3-O4-C5-C6 1°; C5-C6-S7-H18 -121°; C1-C2-N8-C9 1° | 0.00 |
| 2 | C1-C2-C3-O4 -134°; C2-C3-O4-C5 -177°; C3-O4-C5-C6 -1°; C5-C6-S7-H18 115°; C1-C2-N8-C9 -1° | 1.27 |
| 3 | C1-C2-C3-O4 136°; C2-C3-O4-C5 -67°; C3-O4-C5-C6 179°; C5-C6-S7-H18 -119°; C1-C2-N8-C9 0° | 4.52 |
| 4 | C1-C2-C3-O4 -137°; C2-C3-O4-C5 -178°; C3-O4-C5-C6 -1°; C5-C6-S7-H18 -1°; C1-C2-N8-C9 -5° | 8.98 |
| 5 | C1-C2-C3-O4 136°; C2-C3-O4-C5 -67°; C3-O4-C5-C6 -163°; C5-C6-S7-H18 1°; C1-C2-N8-C9 1° | 10.35 |

OC[C@H](S)C[SiH3]

| conformer | shape | ΔE (kJ/mol) |
| --- | --- | --- |
| 1 | H7-O1-C2-C3 54°; O1-C2-C3-S4 -58°; C2-C3-S4-H11 -71°; C2-C3-C5-Si6 179° | 0.00 |
| 2 | H7-O1-C2-C3 -53°; O1-C2-C3-S4 62°; C2-C3-S4-H11 61°; C2-C3-C5-Si6 -67° | 3.60 |
| 3 | H7-O1-C2-C3 69°; O1-C2-C3-S4 -58°; C2-C3-S4-H11 80°; C2-C3-C5-Si6 -176° | 4.28 |
| 4 | H7-O1-C2-C3 -55°; O1-C2-C3-S4 60°; C2-C3-S4-H11 65°; C2-C3-C5-Si6 -178° | 4.29 |
| 5 | H7-O1-C2-C3 176°; O1-C2-C3-S4 -174°; C2-C3-S4-H11 -74°; C2-C3-C5-Si6 -179° | 7.52 |